Binding of pairs of molecules, computed (isolated molecules, best geometry found, against the relaxed molecules far apart, from a machine-learned potential, ±0.1 kcal/mol)

pair: energy gained on contact (kcal/mol)
[SH-] with c1ccc2ccccc2c1: 10.9
COCCCCl with COC: 3.1
c1ccsc1 with CC(N)=O: 4.6
C with CC(C)=O: 1.3
OCC1CC1 with CNC: 3.9
CC(=O)[O-] with C=O: 14.1